## Tautomers, computed (isolated molecules, 298.15 K, ±0.5 kcal/mol)

tautomer A: tautomer B; ΔH (A to B) (kcal/mol); ΔG (A to B) (kcal/mol); B at equilibrium (%)
- C=COC(C=Cc1ccc(N)cc1)CC#N: C=COC(CC#N)CC=C1C=CC(=N)C=C1; 17.5; 18.4; <1
- C[Si](C)(C)C(O)C=CC(N)=O: C[Si](C)(C)C(O)C=CC(=N)O; 11.0; 11.6; <1
- CC(O)=Cc1ccc(C#N)cc1: C=C(O)Cc1ccc(C#N)cc1; 4.1; 4.0; <1
- CC(O)=Cc1ccc(C#N)cc1: CC(=O)Cc1ccc(C#N)cc1; -6.8; -7.4; >99